Proton affinities, computed (isolated molecules, 298.15 K, from a machine-learned potential, ±1.9 kJ/mol)

CN1CC(N)CC1=O

{"ion_formed": "CN1CC(N)CC1=[OH+]", "atom": "O", "proton_affinity_kj_per_mol": 920}
{"ion_formed": "CN1CC([NH3+])CC1=O", "atom": "N", "proton_affinity_kj_per_mol": 895}

CN1CC(O)CC1=O

{"ion_formed": "CN1CC(O)CC1=[OH+]", "atom": "O", "proton_affinity_kj_per_mol": 909}
{"ion_formed": "CN1CC([OH2+])CC1=O", "atom": "O", "proton_affinity_kj_per_mol": 767}

CN1CC(S)CC1=O

{"ion_formed": "CN1CC(S)CC1=[OH+]", "atom": "O", "proton_affinity_kj_per_mol": 900}
{"ion_formed": "CN1CC([SH2+])CC1=O", "atom": "S", "proton_affinity_kj_per_mol": 781}

CN1CCCC1=O

{"ion_formed": "CN1CCCC1=[OH+]", "atom": "O", "proton_affinity_kj_per_mol": 911}

COC1CC(=O)N(F)C1

{"ion_formed": "COC1CC(=[OH+])N(F)C1", "atom": "O", "proton_affinity_kj_per_mol": 862}
{"ion_formed": "C[OH+]C1CC(=O)N(F)C1", "atom": "O", "proton_affinity_kj_per_mol": 769}

COC1CC(=O)N(N)C1

{"ion_formed": "COC1CC(=[OH+])N(N)C1", "atom": "O", "proton_affinity_kj_per_mol": 916}
{"ion_formed": "COC1CC(=O)N([NH3+])C1", "atom": "N", "proton_affinity_kj_per_mol": 872}